Reaction enthalpies from bond strengths, calculated (isolated molecules, 298.15 K, bond dissociation enthalpies in kJ/mol, machine-learned potential, ±2 kJ/mol)

CC(=O)NCS(=O)(=O)NCS(C)(=O)=O + hydrogen, [H][H] -> CC(=O)NCS(N)(=O)=O + dimethyl sulfone, CS(C)(=O)=O: ΔH -62 kJ/mol
  broken: N-C in CC(=O)NCS(=O)(=O)NCS(C)(=O)=O 389, H-H in hydrogen, [H][H] 435
  formed: N-H in CC(=O)NCS(N)(=O)=O 448, C-H in dimethyl sulfone, CS(C)(=O)=O 438